Enthalpies of homolysis of COCC(=O)Nc1cccc(NC(C)=O)c1 (computed, isolated molecules, 298.15 K, ±0.6 kcal/mol)

bond: radicals formed, enthalpy of homolysis (kcal/mol)
C-O: [CH3] (methyl radical) + CC(=O)Nc1cccc(NC(=O)C[O])c1, 83.9
C-O: C[O] (methoxy radical) + [CH2]C(=O)Nc1cccc(NC(C)=O)c1, 83.0
C-C: [CH2]OC + CC(=O)Nc1cccc(N[C]=O)c1, 85.5
C-N: COC[C]=O + CC(=O)Nc1cccc([NH])c1, 87.2
C-N: COCC([NH])=O + CC(=O)Nc1c[c]ccc1, 115.0
C-N: COCC(=O)Nc1c[c]ccc1 + CC([NH])=O, 110.5
C-N: COCC(=O)Nc1cccc([NH])c1 + C[C]=O (acetyl radical), 83.8
C-C: COCC(=O)Nc1cccc(N[C]=O)c1 + [CH3] (methyl radical), 87.8
C-H: [CH2]OCC(=O)Nc1cccc(NC(C)=O)c1 + [H] (hydrogen atom), 97.3
C-H: CO[CH]C(=O)Nc1cccc(NC(C)=O)c1 + [H] (hydrogen atom), 88.8
N-H: COCC(=O)[N]c1cccc(NC(C)=O)c1 + [H] (hydrogen atom), 104.1
C-H: COCC(=O)Nc1[c]ccc(NC(C)=O)c1 + [H] (hydrogen atom), 114.0
C-H: COCC(=O)Nc1c[c]cc(NC(C)=O)c1 + [H] (hydrogen atom), 112.7
C-H: COCC(=O)Nc1cc[c]c(NC(C)=O)c1 + [H] (hydrogen atom), 113.9
N-H: COCC(=O)Nc1cccc([N]C(C)=O)c1 + [H] (hydrogen atom), 96.9
C-H: [CH2]C(=O)Nc1cccc(NC(=O)COC)c1 + [H] (hydrogen atom), 97.8
C-H: COCC(=O)Nc1[c]c(NC(C)=O)ccc1 + [H] (hydrogen atom), 113.5